Bond lengths and angles, computed (gas phase, atoms numbered as in the SMILES, hydrogens last):

CN(/C=C\CC#N)CN:

bond: length (Å)
- C1-N2: 1.446
- N2-C3: 1.377
- C3=C4: 1.346
- C4-C5: 1.509
- C5-C6: 1.468
- C6#N7: 1.157
- N2-C8: 1.455
- C8-N9: 1.449

angle: value (degrees)
- C1-N2-C3: 121.5
- C1-N2-C8: 115.3
- C3-N2-C8: 116.0
- N2-C3-C4: 132.6
- C3-C4-C5: 129.7
- C4-C5-C6: 112.9
- C5-C6-N7: 178.5
- N2-C8-N9: 117.4

c1cc2c(o1)CCCCOC2:

bond: length (Å)
- C1:C2: 1.353
- C2:C3: 1.435
- C3:C4: 1.360
- C4:O5: 1.370
- C4-C6: 1.490
- C6-C7: 1.537
- C7-C8: 1.526
- C8-C9: 1.515
- C9-O10: 1.424
- O10-C11: 1.410
- O5:C1: 1.358
- C11-C3: 1.495

angle: value (degrees)
- C2-C1-O5: 110.5
- C1-C2-C3: 106.2
- C2-C3-C4: 106.4
- C2-C3-C11: 127.1
- C4-C3-C11: 126.5
- C3-C4-O5: 109.6
- C3-C4-C6: 135.0
- O5-C4-C6: 115.3
- C4-O5-C1: 107.3
- C4-C6-C7: 113.9
- C6-C7-C8: 115.2
- C7-C8-C9: 115.2
- C8-C9-O10: 109.5
- C9-O10-C11: 113.8

C=C(C)c1ccc(-c2ccccc2)[nH]1:

bond: length (Å)
- C1=C2: 1.340
- C2-C3: 1.503
- C2-C4: 1.459
- C4:C5: 1.384
- C5:C6: 1.412
- C6:C7: 1.383
- C7-C8: 1.458
- C8:C9: 1.399
- C9:C10: 1.387
- C10:C11: 1.392
- C11:C12: 1.390
- C12:C13: 1.390
- C7:N14: 1.370
- N14:C4: 1.375
- C13:C8: 1.399

angle: value (degrees)
- C1-C2-C3: 121.1
- C1-C2-C4: 122.0
- C3-C2-C4: 116.9
- C2-C4-C5: 132.0
- C2-C4-N14: 121.3
- C5-C4-N14: 106.6
- C4-C5-C6: 107.9
- C5-C6-C7: 107.8
- C6-C7-C8: 130.9
- C6-C7-N14: 106.9
- C8-C7-N14: 122.2
- C7-C8-C9: 120.1
- C7-C8-C13: 121.5
- C9-C8-C13: 118.4

COc1ccc([C@H](O)CBr)cc1:

bond: length (Å)
- C1-O2: 1.414
- O2-C3: 1.359
- C3:C4: 1.392
- C4:C5: 1.394
- C5:C6: 1.388
- C6-C7: 1.506
- C7-O8: 1.411
- C7-C9: 1.520
- C9-Br10: 1.953
- C6:C11: 1.396
- C11:C12: 1.383
- C12:C3: 1.396

angle: value (degrees)
- C1-O2-C3: 116.9
- O2-C3-C4: 124.5
- O2-C3-C12: 115.7
- C4-C3-C12: 119.8
- C3-C4-C5: 119.6
- C4-C5-C6: 121.0
- C5-C6-C7: 121.2
- C5-C6-C11: 118.7
- C7-C6-C11: 120.0
- C6-C7-O8: 108.9
- C6-C7-C9: 108.4
- O8-C7-C9: 111.2
- C7-C9-Br10: 110.6
- C6-C11-C12: 120.9